Bond dissociation enthalpy by substituent (computed, isolated molecules, 298.15 K, from a machine-learned potential, ±0.02 eV):

substituent,molecule,product,bond dissociation enthalpy (eV)
methylthio,CSC(O)C(=O)OCCO,CSC(O)C([O])=O + [CH2]CO,3.794
benzyl,O=C(OCCO)C(O)Cc1ccccc1,[O]C(=O)C(O)Cc1ccccc1 + [CH2]CO,4.051
hydroxymethyl,O=C(OCCO)C(O)CO,[O]C(=O)C(O)CO + [CH2]CO,4.055
methoxycarbonyl,COC(=O)C(O)C(=O)OCCO,COC(=O)C(O)C([O])=O + [CH2]CO,4.062
acetoxy,CC(=O)OC(O)C(=O)OCCO,CC(=O)OC(O)C([O])=O + [CH2]CO,4.071
aminomethyl,NCC(O)C(=O)OCCO,NCC(O)C([O])=O + [CH2]CO,4.105
nitro,O=C(OCCO)C(O)[N+](=O)[O-],[O]C(=O)C(O)[N+](=O)[O-] + [CH2]CO,4.119
carbamoyl,NC(=O)C(O)C(=O)OCCO,NC(=O)C(O)C([O])=O + [CH2]CO,4.134

substituent,molecule,product,bond dissociation enthalpy (eV)
vinyl,C=CCC(=O)NCCN,C=C[CH]C(=O)NCCN + [H],3.582
amino,NCCNC(=O)CN,N[CH]C(=O)NCCN + [H],3.592
methoxy,COCC(=O)NCCN,CO[CH]C(=O)NCCN + [H],3.861
cyano,N#CCC(=O)NCCN,N#C[CH]C(=O)NCCN + [H],3.967
chloro,NCCNC(=O)CCl,NCCNC(=O)[CH]Cl + [H],4.045
tert-butyl,CC(C)(C)CC(=O)NCCN,CC(C)(C)[CH]C(=O)NCCN + [H],4.127
fluoro,NCCNC(=O)CF,NCCNC(=O)[CH]F + [H],4.138
trifluoromethyl,NCCNC(=O)CC(F)(F)F,NCCNC(=O)[CH]C(F)(F)F + [H],4.375

substituent,molecule,product,bond dissociation enthalpy (eV)
isopropenyl,C=C(C)COC(=O)OCc1ccc(C#N)cc1,[CH2]C(=C)C + N#Cc1ccc(COC([O])=O)cc1,3.345
methoxycarbonyl,COC(=O)COC(=O)OCc1ccc(C#N)cc1,[CH2]C(=O)OC + N#Cc1ccc(COC([O])=O)cc1,3.657
methylsulfinyl,CS(=O)COC(=O)OCc1ccc(C#N)cc1,[CH2]S(C)=O + N#Cc1ccc(COC([O])=O)cc1,3.734
oxiranyl,N#Cc1ccc(COC(=O)OCC2CO2)cc1,N#Cc1ccc(COC([O])=O)cc1 + [CH2]C1CO1,3.776
H,COC(=O)OCc1ccc(C#N)cc1,[CH3] + N#Cc1ccc(COC([O])=O)cc1,3.853
fluoromethyl,N#Cc1ccc(COC(=O)OCCF)cc1,N#Cc1ccc(COC([O])=O)cc1 + [CH2]CF,3.909